Calculated geometry of CC(C)(C)c1ccnc(S(C)(=O)=O)c1, C10H15NO2S (gas phase, Å, at the energy minimum):

Rotational constants (GHz): 1.238, 0.366, 0.321

29
CC(C)(C)c1ccnc(S(C)(=O)=O)c1 C10H15NO2S
H 1.4489 -2.3187 0.2081
C -0.5260 -1.8129 -2.5774
C 1.1673 -2.3688 -0.8429
C -0.1837 0.8638 -1.5902
H 0.2430 -1.3942 -3.2268
H -0.1726 3.0022 -1.8304
O 2.2219 2.4239 2.5815
H -0.0611 4.0266 2.2863
C -0.0257 -0.1967 -0.7030
N 0.2604 2.5001 0.1115
C 0.4127 1.4761 0.9490
H -1.3680 -3.3564 -0.5290
C -0.1650 -1.6568 -1.1031
H -0.4222 0.6935 -2.6287
H 1.0841 -3.4198 -1.1212
C -0.2080 3.2298 3.0081
C -1.2650 -2.3058 -0.2559
H 0.4030 -0.6027 1.3945
H -0.6194 -2.8725 -2.8133
H 1.9681 -1.9198 -1.4306
H -1.4774 -1.3342 -2.8112
C 0.2769 0.1407 0.6209
H -1.0359 -2.2555 0.8075
H 0.0736 3.5485 4.0091
H -1.2291 2.8597 2.9949
C -0.0407 2.1763 -1.1438
O 0.5761 0.7790 3.4441
S 0.8871 1.9074 2.6134
H -2.2235 -1.8131 -0.4212